Enthalpies of isomers, computed (gas phase, 298.15 K):

**C6H11NO2 (±0.8 kJ/mol)**

isomer	relative enthalpy (kJ/mol)
NC/C=C/C(=O)CCO	0
NC/C=C\C(=O)CCO	8

**C18H27NO (±1.3 kJ/mol)**

isomer	relative enthalpy (kJ/mol)
CCOc1c(C)cccc1/C=C(/C)[C@@H]1CCCCCN1	0
CCOc1c(C)cccc1/C=C(\C)[C@@H]1CCCCCN1	4

**C10H8FNO3 (±1 kJ/mol)**

isomer	relative enthalpy (kJ/mol)
O=C1NC(=O)[C@@H](c2ccc(F)cc2)[C@@H]1O	0
O=C1NC(=O)[C@@H](c2ccc(F)cc2)[C@H]1O	8

**C12H22N6O2S (±1.3 kJ/mol)**

isomer	relative enthalpy (kJ/mol)
CS/C(=N/O)[C@@H]1CCNC[C@@H](N)[C@]1(/C=N/O)/C=N/[C@@H]1CN1	0
CS/C(=N/O)[C@@H]1CCNC[C@H](N)[C@]1(/C=N/O)/C=N/[C@H]1CN1	4
CS/C(=N\O)[C@@H]1CCNC[C@@H](N)[C@]1(/C=N\O)/C=N/[C@@H]1CN1	10
CS/C(=N/O)[C@@H]1CCNC[C@@H](N)[C@@]1(/C=N\[C@H]1CN1)/C=N/O	30

**C12H12N2O4 (±1.2 kJ/mol)**

isomer	relative enthalpy (kJ/mol)
C=C(CO/C=C\c1ccc([N+](=O)[O-])cc1)C(N)=O	0
C=C(CO/C=C/c1ccc([N+](=O)[O-])cc1)C(N)=O	4

**C13H13NO3 (±1.1 kJ/mol)**

isomer	relative enthalpy (kJ/mol)
COC/C=C/C(=O)OCc1ccc(C#N)cc1	0
COC/C=C\C(=O)OCc1ccc(C#N)cc1	5

**C10H15NO (±0.9 kJ/mol)**

isomer	relative enthalpy (kJ/mol)
CN(C)[C@H]1C=C[C@H]([C@@H]2CO2)C=C1	0
CN(C)[C@H]1C=C[C@@H]([C@@H]2CO2)C=C1	0

**C11H13BrO (±2 kJ/mol)**

isomer	relative enthalpy (kJ/mol)
CC(=O)C[C@@H](Br)c1ccc(C)cc1	0
CC(=O)CC[C@@H](Br)c1ccccc1	2